Calculated enthalpies of isomers (isolated molecules, 298.15 K):

C7H9N3 (±0.5 kcal/mol):

isomer: enthalpy above the lowest of these (kcal/mol)
- CN/C=C/c1ccnnc1: 8.3
- N#CC[C@](N)(C#N)C1CC1: 0.0

C17H25N3OS (±0.9 kcal/mol):

- O=C(Cc1ccncn1)[C@H]1CCSC[C@H]2CCCNCC[C@H]21: 26.9
- c1ncc(S[C@]2(CN3CCC3)COC[C@@H]3CCC[C@H]3C2)cn1: 56.9
- NC[C@]12CCCC[C@H](O)[C@]1(/C=C/c1cncnc1)SCCC2: 35.9
- CC(C)[C@H]1c2nccc(N)c2[C@H]1O[C@H]1CN[C@@H]2CCS[C@@H]2C1: 36.1
- O=C(Nc1ccccc1)C1(CN[C@H]2CCCN2)CCSCC1: 7.3
- CC(C)(/C(=C/CN[C@H]1CCCSC1)C(N)=O)c1ccncc1: 15.4
- NC(=O)[C@H]1CC[C@H](NC[C@H]2CCCCc3cccnc32)CS1: 0.0
- c1cc(O[C@]23CC[C@@H]4NCCCC[C@H]4[C@@H]2CCSC3)cnn1: 46.2
- C[C@]1(/C=N/O)CSC[C@H]2CNC[C@H](NCc3ccccc3)[C@H]21: 56.4
- CS[C@H]1NCC[C@H]1N[C@H]1C[C@H](/C=N/c2ccccc2)CCO1: 37.4

C10H16O2 (±0.2 kcal/mol):

- C=CO[C@H](/C=C\CC)CC(C)=O: 0.1
- C=CO[C@H](/C=C/CC)CC(C)=O: 0.0

C11H19NO3 (±0.2 kcal/mol):

- O=C(O[C@H]1CCCOC1)[C@@H]1CCCCN1: 1.2
- O=C(O[C@H]1CCCOC1)[C@H]1CCCCN1: 0.0

C4H7NO2S (±0.18 kcal/mol):

- N[C@H]1C[C@H](S)OC1=O: 0.0
- N[C@H]1C[C@@H](S)OC1=O: 0.5

C12H11F3OSi (±0.3 kcal/mol):

- C=C/C=C(/[SiH3])C(=O)c1ccc(C(F)(F)F)cc1: 1.2
- C=C/C=C(\[SiH3])C(=O)c1ccc(C(F)(F)F)cc1: 0.0

C7H13NO2 (±0.2 kcal/mol):

- COC(=O)[C@H]1CC[C@@H](N)C1: 0.0
- COC(=O)[C@H]1CC[C@H](N)C1: 0.0

C9H14O2 (±0.5 kcal/mol):

- C=C(C)/C=C/OCCC(C)=O: 0.0
- C=CO[C@H](/C=C/C1CC1)OC: 35.1
- C=CO[C@H](/C=C/OC)C(=C)C: 28.4
- C=CCCO/C=C\CC(C)=O: 7.0
- C=CO[C@H](C)/C=C/CC(C)=O: 3.8
- C=CO[C@H](/C=C/[C@H]1CO1)CC: 33.0
- C=CC[C@H](C=C)O/C=C\OC: 37.5
- C=CO[C@H](/C=C\O)C1CCC1: 22.7